A relaxed molecule, computed positions (Å). Atoms in the order of the SMILES, hydrogens last

**FCC/N=C/c1ccc(F)cc1**

{"atoms": ["F", "C", "C", "N", "C", "C", "C", "C", "C", "F", "C", "C", "H", "H", "H", "H", "H", "H", "H", "H", "H"],
 "positions": [[-2.21, 2.801, -0.74], [-1.802, 3.181, 0.53], [-0.362, 2.78, 0.735], [-0.253, 1.34, 0.807], [0.357, 0.763, -0.148], [0.51, -0.695, -0.221], [1.199, -1.254, -1.296], [1.36, -2.631, -1.403], [0.82, -3.428, -0.413], [0.966, -4.758, -0.502], [0.128, -2.907, 0.671], [-0.024, -1.533, 0.762], [-1.917, 4.262, 0.605], [-2.449, 2.683, 1.25], [0.246, 3.21, -0.07], [-0.029, 3.204, 1.685], [0.8, 1.335, -0.97], [1.611, -0.607, -2.06], [1.887, -3.083, -2.229], [-0.278, -3.575, 1.416], [-0.559, -1.089, 1.588]]}